## Conformers, computed (gas phase, atoms numbered as in the SMILES, hydrogens last, ±0.004 eV)

### NN[C@@H]1CS[C@H]([C@@H](O)[C@]23C[C@H]2CCSCN3)[C@H](NN)C1

conformer: shape, ΔE (eV)
1: H21-N1-N2-C3 -92°; N1-N2-C3-C4 -175°; S5-C6-C7-O8 -52°; C6-C7-O8-H29 101°; C6-C7-C9-C10 136°; N2 on C3 equatorial; C7 on C6 axial; N18 on C17 equatorial; hydrogen bond O8-H···N16 2.05 Å, 0.000
2: H21-N1-N2-C3 -88°; N1-N2-C3-C4 -168°; S5-C6-C7-O8 51°; C6-C7-O8-H29 -43°; C6-C7-C9-C10 -63°; N2 on C3 equatorial; C7 on C6 axial; N18 on C17 equatorial, 0.037
3: H21-N1-N2-C3 -88°; N1-N2-C3-C4 -166°; S5-C6-C7-O8 -86°; C6-C7-O8-H29 -73°; C6-C7-C9-C10 -100°; N2 on C3 equatorial; C7 on C6 axial; N18 on C17 equatorial, 0.102
4: H21-N1-N2-C3 -93°; N1-N2-C3-C4 -176°; S5-C6-C7-O8 -27°; C6-C7-O8-H29 54°; C6-C7-C9-C10 33°; N2 on C3 equatorial; C7 on C6 axial; N18 on C17 equatorial, 0.155
5: H21-N1-N2-C3 -95°; N1-N2-C3-C4 57°; S5-C6-C7-O8 50°; C6-C7-O8-H29 -40°; C6-C7-C9-C10 -57°; N2 on C3 equatorial; C7 on C6 axial; N18 on C17 equatorial; hydrogen bond N18-H···N16 2.07 Å, 0.212

### CC[C@@](Cc1nnn[nH]1)(C[C@@H]1CN[C@@H]2C[C@@H](C)N[C@H]12)C(N)=O

1: C1-C2-C3-C4 59°; C2-C3-C4-C5 54°; C3-C4-C5-N6 -99°; C2-C3-C10-C11 171°; C3-C10-C11-C12 -157°; hydrogen bond N9-H···N18 1.81 Å, 0.000
2: C1-C2-C3-C4 61°; C2-C3-C4-C5 174°; C3-C4-C5-N6 114°; C2-C3-C10-C11 -55°; C3-C10-C11-C12 -37°; hydrogen bond N9-H···N18 1.89 Å; hydrogen bond N21-H···N6 2.18 Å, 0.042
3: C1-C2-C3-C4 60°; C2-C3-C4-C5 163°; C3-C4-C5-N6 -116°; C2-C3-C10-C11 73°; C3-C10-C11-C12 -158°; hydrogen bond N9-H···O22 1.96 Å, 0.092
4: C1-C2-C3-C4 -55°; C2-C3-C4-C5 -52°; C3-C4-C5-N6 107°; C2-C3-C10-C11 161°; C3-C10-C11-C12 -175°; hydrogen bond N9-H···O22 2.08 Å, 0.126
5: C1-C2-C3-C4 62°; C2-C3-C4-C5 172°; C3-C4-C5-N6 -113°; C2-C3-C10-C11 173°; C3-C10-C11-C12 -68°; hydrogen bond N9-H···O22 2.01 Å, 0.129

### CC[C@@](Cc1nnn[nH]1)(C[C@@H]1CN[C@H]2C[C@H](C)N[C@@H]12)C(N)=O

1: C1-C2-C3-C4 60°; C2-C3-C4-C5 63°; C3-C4-C5-N6 -103°; C2-C3-C10-C11 -179°; C3-C10-C11-C12 -88°; hydrogen bond N9-H···N18 1.85 Å, 0.000
2: C1-C2-C3-C4 -57°; C2-C3-C4-C5 -37°; C3-C4-C5-N6 122°; C2-C3-C10-C11 -171°; C3-C10-C11-C12 -62°; hydrogen bond N9-H···O22 1.93 Å; hydrogen bond N21-H···N13 2.09 Å, 0.121
3: C1-C2-C3-C4 180°; C2-C3-C4-C5 163°; C3-C4-C5-N6 -133°; C2-C3-C10-C11 -71°; C3-C10-C11-C12 -161°; hydrogen bond N9-H···O22 1.92 Å, 0.216
4: C1-C2-C3-C4 -175°; C2-C3-C4-C5 166°; C3-C4-C5-N6 -141°; C2-C3-C10-C11 -55°; C3-C10-C11-C12 -83°; hydrogen bond N9-H···O22 1.88 Å, 0.261
5: C1-C2-C3-C4 -43°; C2-C3-C4-C5 -57°; C3-C4-C5-N6 108°; C2-C3-C10-C11 -61°; C3-C10-C11-C12 -153°; hydrogen bond N9-H···O22 2.06 Å, 0.343